Computed positions (Å), a relaxed molecule. Atoms in the order of the SMILES, hydrogens last

## CC(C)CC(=O)/C=C(/O)Oc1ccccc1

atom x y z
C1 -2.341 1.486 -2.143
C2 -2.052 -0.011 -2.147
C3 -3.134 -0.764 -1.382
C4 -0.690 -0.307 -1.532
C5 0.477 0.181 -2.365
O6 0.319 0.556 -3.516
C7 1.834 0.226 -1.800
C8 2.246 -0.246 -0.612
O9 3.493 -0.110 -0.119
O10 1.478 -0.992 0.200
C11 1.362 -0.597 1.528
C12 1.187 -1.606 2.461
C13 0.994 -1.262 3.793
C14 0.980 0.075 4.181
C15 1.154 1.071 3.226
C16 1.342 0.741 1.889
H17 -1.593 2.034 -2.713
H18 -2.348 1.867 -1.119
H19 -3.318 1.692 -2.580
H20 -2.039 -0.357 -3.181
H21 -3.146 -0.458 -0.333
H22 -4.119 -0.558 -1.799
H23 -2.970 -1.841 -1.415
H24 -0.557 -1.384 -1.389
H25 -0.627 0.129 -0.531
H26 2.572 0.677 -2.449
H27 3.991 0.477 -0.695
H28 1.205 -2.636 2.139
H29 0.859 -2.041 4.530
H30 0.834 0.336 5.218
H31 1.139 2.111 3.520
H32 1.469 1.509 1.138

Bonds of each atom but hydrogen, with their lengths:
C1: C2 1.525, H17 1.088, H18 1.093, H19 1.090
C2: C1 1.525, C3 1.524, C4 1.523, H20 1.090
C3: C2 1.524, H21 1.093, H22 1.089, H23 1.090
C4: C2 1.523, C5 1.515, H24 1.095, H25 1.094
C5: C4 1.515, O6 1.221, C7 1.471
O6: C5 1.221
C7: C5 1.471, C8 1.343, H26 1.081
C8: C7 1.343, O9 1.348, O10 1.344
O9: C8 1.348, H27 0.961
O10: C8 1.344, C11 1.390
C11: O10 1.390, C12 1.385, C16 1.386
C12: C11 1.385, C13 1.389, H28 1.079
C13: C12 1.389, C14 1.392, H29 1.081
C14: C13 1.392, C15 1.391, H30 1.079
C15: C14 1.391, C16 1.390, H31 1.081
C16: C11 1.386, C15 1.390, H32 1.082

Double bonds: C5=O6, C7=C8
Aromatic bonds: C11:C12, C11:C16, C12:C13, C13:C14, C14:C15, C15:C16

C7=C8 Z: C5 and O10 on the same side